Bond dissociation enthalpy by substituent (computed, isolated molecules, 298.15 K, ±0.6 kcal/mol)

substituent	molecule	product	bond dissociation enthalpy (kcal/mol)
hydroxy	O=C(O)C(O)C(=O)OCO	O=C(O)[CH]C(=O)OCO + [OH]	86.0
formyl	O=CCOC(=O)C(O)C(=O)O	O=CCOC(=O)[CH]C(=O)O + [OH]	86.3
H	COC(=O)C(O)C(=O)O	COC(=O)[CH]C(=O)O + [OH]	86.4
mercapto	O=C(O)C(O)C(=O)OCS	O=C(O)[CH]C(=O)OCS + [OH]	86.5
bromo	O=C(O)C(O)C(=O)OCBr	O=C(O)[CH]C(=O)OCBr + [OH]	86.5
ethynyl	C#CCOC(=O)C(O)C(=O)O	C#CCOC(=O)[CH]C(=O)O + [OH]	86.5
chloro	O=C(O)C(O)C(=O)OCCl	O=C(O)[CH]C(=O)OCCl + [OH]	86.5
fluoro	O=C(O)C(O)C(=O)OCF	O=C(O)[CH]C(=O)OCF + [OH]	86.6
methoxycarbonyl	COC(=O)COC(=O)C(O)C(=O)O	COC(=O)COC(=O)[CH]C(=O)O + [OH]	86.6
carboxy	O=C(O)COC(=O)C(O)C(=O)O	O=C(O)[CH]C(=O)OCC(=O)O + [OH]	86.7
phenyl	O=C(O)C(O)C(=O)OCc1ccccc1	O=C(O)[CH]C(=O)OCc1ccccc1 + [OH]	86.7
acetyl	CC(=O)COC(=O)C(O)C(=O)O	CC(=O)COC(=O)[CH]C(=O)O + [OH]	86.7
trifluoromethyl	O=C(O)C(O)C(=O)OCC(F)(F)F	O=C(O)[CH]C(=O)OCC(F)(F)F + [OH]	86.8
methyl	CCOC(=O)C(O)C(=O)O	CCOC(=O)[CH]C(=O)O + [OH]	86.8
methylthio	CSCOC(=O)C(O)C(=O)O	CSCOC(=O)[CH]C(=O)O + [OH]	86.8
cyclopropyl	O=C(O)C(O)C(=O)OCC1CC1	O=C(O)[CH]C(=O)OCC1CC1 + [OH]	86.8
cyano	N#CCOC(=O)C(O)C(=O)O	N#CCOC(=O)[CH]C(=O)O + [OH]	86.9
vinyl	C=CCOC(=O)C(O)C(=O)O	C=CCOC(=O)[CH]C(=O)O + [OH]	86.9
amino	NCOC(=O)C(O)C(=O)O	NCOC(=O)[CH]C(=O)O + [OH]	86.9
isopropyl	CC(C)COC(=O)C(O)C(=O)O	CC(C)COC(=O)[CH]C(=O)O + [OH]	87.2
nitro	O=C(O)C(O)C(=O)OC[N+](=O)[O-]	O=C(O)[CH]C(=O)OC[N+](=O)[O-] + [OH]	87.2
acetoxy	CC(=O)OCOC(=O)C(O)C(=O)O	CC(=O)OCOC(=O)[CH]C(=O)O + [OH]	87.3
ethyl	CCCOC(=O)C(O)C(=O)O	CCCOC(=O)[CH]C(=O)O + [OH]	87.3
benzyl	O=C(O)C(O)C(=O)OCCc1ccccc1	O=C(O)[CH]C(=O)OCCc1ccccc1 + [OH]	87.4
hydroxymethyl	O=C(O)C(O)C(=O)OCCO	O=C(O)[CH]C(=O)OCCO + [OH]	87.6
tert-butyl	CC(C)(C)COC(=O)C(O)C(=O)O	CC(C)(C)COC(=O)[CH]C(=O)O + [OH]	87.8
methoxy	COCOC(=O)C(O)C(=O)O	COCOC(=O)[CH]C(=O)O + [OH]	88.0
aminomethyl	NCCOC(=O)C(O)C(=O)O	NCCOC(=O)[CH]C(=O)O + [OH]	88.1
acetamido	CC(=O)NCOC(=O)C(O)C(=O)O	CC(=O)NCOC(=O)[CH]C(=O)O + [OH]	88.1
dimethylamino	CN(C)COC(=O)C(O)C(=O)O	CN(C)COC(=O)[CH]C(=O)O + [OH]	90.7
carbamoyl	NC(=O)COC(=O)C(O)C(=O)O	NC(=O)COC(=O)[CH]C(=O)O + [OH]	90.9
methylsulfonyl	CS(=O)(=O)COC(=O)C(O)C(=O)O	CS(=O)(=O)COC(=O)[CH]C(=O)O + [OH]	92.3

substituent	molecule	product	bond dissociation enthalpy (kcal/mol)
ethyl	CCCC(=O)NCc1ccc(N)cc1	CCCC(=O)[N]Cc1ccc(N)cc1 + [H]	106.8
tert-butyl	CC(C)(C)CC(=O)NCc1ccc(N)cc1	CC(C)(C)CC(=O)[N]Cc1ccc(N)cc1 + [H]	107.4
H	CC(=O)NCc1ccc(N)cc1	CC(=O)[N]Cc1ccc(N)cc1 + [H]	107.6
difluoromethyl	Nc1ccc(CNC(=O)CC(F)F)cc1	Nc1ccc(C[N]C(=O)CC(F)F)cc1 + [H]	108.6
cyclopropyl	Nc1ccc(CNC(=O)CC2CC2)cc1	Nc1ccc(C[N]C(=O)CC2CC2)cc1 + [H]	108.6
dimethylamino	CN(C)CC(=O)NCc1ccc(N)cc1	CN(C)CC(=O)[N]Cc1ccc(N)cc1 + [H]	111.7

substituent	molecule	product	bond dissociation enthalpy (kcal/mol)
methylthio	CSC(NC(=O)c1ccccc1)C1CC1	CSC([N]C(=O)c1ccccc1)C1CC1 + [H]	103.9
mercapto	O=C(NC(S)C1CC1)c1ccccc1	O=C([N]C(S)C1CC1)c1ccccc1 + [H]	104.7
tert-butyl	CC(C)(C)C(NC(=O)c1ccccc1)C1CC1	CC(C)(C)C([N]C(=O)c1ccccc1)C1CC1 + [H]	104.8
cyclopropyl	O=C(NC(C1CC1)C1CC1)c1ccccc1	O=C([N]C(C1CC1)C1CC1)c1ccccc1 + [H]	104.9
ethyl	CCC(NC(=O)c1ccccc1)C1CC1	CCC([N]C(=O)c1ccccc1)C1CC1 + [H]	104.9
isopropyl	CC(C)C(NC(=O)c1ccccc1)C1CC1	CC(C)C([N]C(=O)c1ccccc1)C1CC1 + [H]	104.9
dimethylamino	CN(C)C(NC(=O)c1ccccc1)C1CC1	CN(C)C([N]C(=O)c1ccccc1)C1CC1 + [H]	105.0
bromo	O=C(NC(Br)C1CC1)c1ccccc1	O=C([N]C(Br)C1CC1)c1ccccc1 + [H]	105.5
methyl	CC(NC(=O)c1ccccc1)C1CC1	CC([N]C(=O)c1ccccc1)C1CC1 + [H]	105.5
vinyl	C=CC(NC(=O)c1ccccc1)C1CC1	C=CC([N]C(=O)c1ccccc1)C1CC1 + [H]	105.8
amino	NC(NC(=O)c1ccccc1)C1CC1	NC([N]C(=O)c1ccccc1)C1CC1 + [H]	105.8
H	O=C(NCC1CC1)c1ccccc1	O=C([N]CC1CC1)c1ccccc1 + [H]	105.9
hydroxymethyl	O=C(NC(CO)C1CC1)c1ccccc1	O=C([N]C(CO)C1CC1)c1ccccc1 + [H]	106.0
trifluoromethyl	O=C(NC(C1CC1)C(F)(F)F)c1ccccc1	O=C([N]C(C1CC1)C(F)(F)F)c1ccccc1 + [H]	106.7
methoxy	COC(NC(=O)c1ccccc1)C1CC1	COC([N]C(=O)c1ccccc1)C1CC1 + [H]	106.8
cyano	N#CC(NC(=O)c1ccccc1)C1CC1	N#CC([N]C(=O)c1ccccc1)C1CC1 + [H]	106.9
aminomethyl	NCC(NC(=O)c1ccccc1)C1CC1	NCC([N]C(=O)c1ccccc1)C1CC1 + [H]	107.0
chloro	O=C(NC(Cl)C1CC1)c1ccccc1	O=C([N]C(Cl)C1CC1)c1ccccc1 + [H]	107.2
fluoro	O=C(NC(F)C1CC1)c1ccccc1	O=C([N]C(F)C1CC1)c1ccccc1 + [H]	107.4
carbamoyl	NC(=O)C(NC(=O)c1ccccc1)C1CC1	NC(=O)C([N]C(=O)c1ccccc1)C1CC1 + [H]	107.4
methylsulfonyl	CS(=O)(=O)C(NC(=O)c1ccccc1)C1CC1	CS(=O)(=O)C([N]C(=O)c1ccccc1)C1CC1 + [H]	107.4
ethynyl	C#CC(NC(=O)c1ccccc1)C1CC1	C#CC([N]C(=O)c1ccccc1)C1CC1 + [H]	107.4
acetamido	CC(=O)NC(NC(=O)c1ccccc1)C1CC1	CC(=O)NC([N]C(=O)c1ccccc1)C1CC1 + [H]	107.5
acetoxy	CC(=O)OC(NC(=O)c1ccccc1)C1CC1	CC(=O)OC([N]C(=O)c1ccccc1)C1CC1 + [H]	107.8
carboxy	O=C(NC(C(=O)O)C1CC1)c1ccccc1	O=C([N]C(C(=O)O)C1CC1)c1ccccc1 + [H]	107.8
acetyl	CC(=O)C(NC(=O)c1ccccc1)C1CC1	CC(=O)C([N]C(=O)c1ccccc1)C1CC1 + [H]	107.9
methoxycarbonyl	COC(=O)C(NC(=O)c1ccccc1)C1CC1	COC(=O)C([N]C(=O)c1ccccc1)C1CC1 + [H]	108.3
hydroxy	O=C(NC(O)C1CC1)c1ccccc1	O=C([N]C(O)C1CC1)c1ccccc1 + [H]	108.5
formyl	O=CC(NC(=O)c1ccccc1)C1CC1	O=CC([N]C(=O)c1ccccc1)C1CC1 + [H]	108.8
nitro	O=C(NC(C1CC1)[N+](=O)[O-])c1ccccc1	O=C([N]C(C1CC1)[N+](=O)[O-])c1ccccc1 + [H]	108.9